Conformers of C#C[C@@H]1CCC(=O)[C@H](O)C1, computed (isolated molecules, atoms numbered as in the SMILES, hydrogens last, machine-learned potential, ±0.1 kcal/mol)

| conformer | shape | energy above the lowest (kcal/mol) |
| --- | --- | --- |
| 1 | C6-C8-O9-H18 3°; hydrogen bond O9-H···O7 2.03 Å | 0.00 |
| 2 | C6-C8-O9-H18 11°; hydrogen bond O9-H···O7 2.05 Å | 4.00 |
| 3 | C6-C8-O9-H18 -88° | 4.64 |
| 4 | C6-C8-O9-H18 67° | 6.34 |